Reaction energies, calculated (isolated molecules, 298.15 K, from a machine-learned potential, ±3 kJ/mol)

reaction	type	reaction enthalpy (kJ/mol)
NCCN=CCC(N)=O + methane (C) ⇌ acetamide (CC(N)=O) + CC=NCCN	exchange of groups with methane	19
NCCN=CCC(N)=O + water (O) ⇌ ammonia (N) + NCCN=CCC(=O)O	hydrolysis of the C(=O)-N bond	11
NCCN=CCC(N)=O + chlorine (ClCl) ⇌ NCC(Cl)N=CCC(N)=O + hydrogen chloride (Cl)	chlorination of a saturated carbon	-122
NCCN=CCC(N)=O + methane (C) ⇌ ethylamine (CCN) + CN=CCC(N)=O	exchange of groups with methane	26
C#CCOC(=O)C(C)N + chlorine (ClCl) ⇌ C#CCOC(=O)C(N)CCl + hydrogen chloride (Cl)	chlorination of a saturated carbon	-119
C#CCOC(=O)C(C)N + water (O) ⇌ hydroxymethylacetylene (C#CCO) + alanine (CC(N)C(=O)O)	hydrolysis of the C(=O)-O bond	13
C#CCOC(=O)C(C)N + hydrogen ([H][H]) ⇌ C=CCOC(=O)C(C)N	hydrogenation of the C#C bond to C=C	-181
C#CCOC(=O)C(C)N + chlorine (ClCl) ⇌ C#CCOC(=O)C(C)(N)Cl + hydrogen chloride (Cl)	chlorination of a saturated carbon	-137
COCN=C=O + chlorine (ClCl) ⇌ O=C=NCOCCl + hydrogen chloride (Cl)	chlorination of a saturated carbon	-130
COCN=C=O + chlorine (ClCl) ⇌ COC(Cl)N=C=O + hydrogen chloride (Cl)	chlorination of a saturated carbon	-131
N=C(CS)C(F)F + chlorine (ClCl) ⇌ N=C(C(F)F)C(S)Cl + hydrogen chloride (Cl)	chlorination of a saturated carbon	-101
N=C(CS)C(F)F + methane (C) ⇌ CC(=N)C(F)F + methanethiol (CS)	exchange of groups with methane	12
N=C(CS)C(F)F + methane (C) ⇌ CC(=N)CS + FCF	exchange of groups with methane	18
N=C(CS)C(F)F + hydrogen ([H][H]) ⇌ NC(CS)C(F)F	hydrogenation of the C=N bond	-106
CSCC(=O)O + chlorine (ClCl) ⇌ O=C(O)CSCCl + hydrogen chloride (Cl)	chlorination of a saturated carbon	-114
CSCC(=O)O + methane (C) ⇌ acetic acid (CC(=O)O) + dimethyl sulfide (CSC)	exchange of groups with methane	5
CSCC(=O)O + hydrogen peroxide (OO) ⇌ CS(=O)CC(=O)O + water (O)	oxidation of the sulfur atom with hydrogen peroxide	-224
CSCC(=O)O + methanol (CO) ⇌ COC(=O)CSC + water (O)	esterification with methanol	-22
C=Cc1ccc(C)cn1 + hydrogen chloride (Cl) ⇌ Cc1ccc(CCCl)nc1	addition of hydrogen chloride to the C=C bond	-56
C=Cc1ccc(C)cn1 + water (O) ⇌ Cc1ccc(C(C)O)nc1	addition of water to the C=C bond	-49
C=Cc1ccc(C)cn1 + hydrogen bromide (Br) ⇌ Cc1ccc(C(C)Br)nc1	addition of hydrogen bromide to the C=C bond	-68
C=Cc1ccc(C)cn1 + chlorine (ClCl) ⇌ C=Cc1cc(Cl)c(C)cn1 + hydrogen chloride (Cl)	chlorination of the aromatic ring	-127
CS(=O)CCS(C)(=O)=O + methane (C) ⇌ CCS(C)(=O)=O + dimethyl sulfoxide (CS(C)=O)	exchange of groups with methane	10
CS(=O)CCS(C)(=O)=O + chlorine (ClCl) ⇌ CS(=O)C(Cl)CS(C)(=O)=O + hydrogen chloride (Cl)	chlorination of a saturated carbon	-109
CS(=O)CCS(C)(=O)=O + methane (C) ⇌ CCS(C)=O + dimethyl sulfone (CS(C)(=O)=O)	exchange of groups with methane	10
CS(=O)CCS(C)(=O)=O + chlorine (ClCl) ⇌ CS(=O)CCS(=O)(=O)CCl + hydrogen chloride (Cl)	chlorination of a saturated carbon	-97
CCc1c[nH]nn1 + chlorine (ClCl) ⇌ CC(Cl)c1c[nH]nn1 + hydrogen chloride (Cl)	chlorination of a saturated carbon	-125
CCc1c[nH]nn1 + nitric acid (O[N+](=O)[O-]) ⇌ CCc1nn[nH]c1[N+](=O)[O-] + water (O)	nitration of the aromatic ring with nitric acid	-104
CCc1c[nH]nn1 + methane (C) ⇌ ethane (CC) + Cc1c[nH]nn1	exchange of groups with methane	10
CCc1c[nH]nn1 + chlorine (ClCl) ⇌ CCc1nn[nH]c1Cl + hydrogen chloride (Cl)	chlorination of the aromatic ring	-105